Calculated reaction enthalpies from bond strengths (gas phase, 298.15 K, bond dissociation enthalpies in kcal/mol, machine-learned potential, ±0.6 kcal/mol):

CC(=O)NCc1ccccc1 + chloromethane, CCl → methane, C + CC(=O)NCc1ccc(Cl)cc1
Broken: H-C in CC(=O)NCc1ccccc1 112.8, C-Cl in chloromethane, CCl 83.6
Formed: H-C in methane, C 104.7, C-Cl in CC(=O)NCc1ccc(Cl)cc1 97.1
ΔH = 196.4 - 201.8 = -5.4 kcal/mol

CC(=O)OC(C)c1ccccc1 + water, O → methanol, CO + CC(=O)OCc1ccccc1
Broken: C-C in CC(=O)OC(C)c1ccccc1 77.9, O-H in water, O 118.6
Formed: C-O in methanol, CO 91.8, C-H in CC(=O)OCc1ccccc1 86.2
ΔH = 196.5 - 178.0 = 18.5 kcal/mol

CC(=O)OC(c1ccccc1)c1ccc(F)cc1 + hydrogen, [H][H] → acetic acid, CC(=O)O + Fc1ccc(Cc2ccccc2)cc1
Broken: O-C in CC(=O)OC(c1ccccc1)c1ccc(F)cc1 71.9, H-H in hydrogen, [H][H] 104.1
Formed: O-H in acetic acid, CC(=O)O 109.3, C-H in Fc1ccc(Cc2ccccc2)cc1 83.1
ΔH = 176.0 - 192.4 = -16.4 kcal/mol